Computed electron affinities of radicals (gas phase, 298.15 K, ±0.5 kcal/mol)

radical,anion,electron affinity (kcal/mol)
CC(=O)ON1CCN(C[NH])CC1,CC(=O)ON1CCN(C[NH-])CC1,31.6
[CH2]C(=O)ON1CCN(CN)CC1,[CH2-]C(=O)ON1CCN(CN)CC1,43.2
[CH2]C(=O)ON1CCN(CO)CC1,[CH2-]C(=O)ON1CCN(CO)CC1,43.6
CC(=O)ON1CCN(C[O])CC1,CC(=O)ON1CCN(C[O-])CC1,56.1